Electron affinities of radicals (calculated, isolated molecules, 298.15 K, machine-learned potential, ±0.5 kcal/mol):

radical	anion	electron affinity (kcal/mol)
CC([NH])CCN(C)C	CC([NH-])CCN(C)C	20.3
CC([NH])CCCc1ccccc1	CC([NH-])CCCc1ccccc1	22.4
CC([NH])CC[N+](=O)[O-]	CC([NH-])CC[N+](=O)[O-]	32.0
CC([NH])CCS(C)(=O)=O	CC([NH-])CCS(C)(=O)=O	38.1
CC([O])CCCc1ccccc1	CC([O-])CCCc1ccccc1	48.5
CC(N)C[CH]S(C)(=O)=O	CC(N)C[CH-]S(C)(=O)=O	48.9
CC([O])CCCN	CC([O-])CCCN	52.8
[CH2]S(=O)(=O)CCC(C)N	[CH2-]S(=O)(=O)CCC(C)N	53.7